Molecules in contact, computed (isolated molecules, best geometry found, against the relaxed molecules far apart, ±0.4 kJ/mol)

| pair | energy gained on contact (kJ/mol) |
| --- | --- |
| C=C(C)C with CN(C)C | 16 |
| FC(F)/C=C/P with Cl | 12 |
| O=C=NCCO with CN | 49 |

25
C=C(C)C and CN(C)C, energy gained on contact 16 kJ/mol
C -2.360 0.886 -1.034
C -1.304 1.523 -0.523
C -0.145 1.955 -1.370
C -1.190 1.841 0.936
H -3.188 0.580 -0.408
H -2.423 0.660 -2.090
H 0.775 1.508 -0.991
H -0.023 3.039 -1.326
H -0.277 1.664 -2.410
H -2.062 1.502 1.491
H -1.079 2.916 1.087
H -0.299 1.362 1.347
C 0.935 -1.417 -0.960
N 1.011 -0.983 0.422
C 2.277 -1.382 1.005
C -0.091 -1.550 1.179
H 1.012 -2.512 -1.055
H 1.746 -0.968 -1.532
H -0.012 -1.098 -1.390
H 3.097 -0.937 0.444
H 2.334 -1.034 2.036
H 2.410 -2.476 1.002
H -0.066 -2.651 1.182
H -0.044 -1.204 2.211
H -1.035 -1.224 0.745

13
FC(F)/C=C/P and Cl, energy gained on contact 12 kJ/mol
F -0.760 3.047 1.146
C 0.196 2.265 0.571
F 0.343 2.682 -0.710
C -0.233 0.836 0.631
C -0.267 0.041 -0.438
P -0.645 -1.729 -0.396
H 1.132 2.460 1.094
H -0.512 0.487 1.617
H 0.036 0.443 -1.398
H -1.779 -1.717 -1.233
H -1.364 -1.756 0.815
Cl 2.482 -3.844 -0.932
H 1.372 -3.214 -0.765

18
O=C=NCCO and CN, energy gained on contact 49 kJ/mol
O -1.861 0.648 1.718
C -1.434 -0.370 1.314
N -1.156 -1.439 0.843
C 0.060 -2.214 0.726
C 1.166 -1.418 0.054
O 1.527 -0.302 0.824
H 0.386 -2.518 1.720
H -0.168 -3.106 0.146
H 0.843 -1.124 -0.949
H 2.035 -2.071 -0.049
H 1.098 0.493 0.446
C -0.598 1.708 -1.451
N 0.166 1.939 -0.221
H -1.258 0.855 -1.303
H -1.206 2.560 -1.761
H 0.088 1.463 -2.258
H -0.468 2.160 0.537
H 0.777 2.736 -0.337